Bonds broken and formed, calculated (gas phase, 298.15 K, bond dissociation enthalpies in kcal/mol, ±0.5 kcal/mol)

C=CN(C)CCF + CCl → C=CN(C)CC + FCCl; broken C-C in C=CN(C)CCF 81.8, C-Cl in CCl 83.6; formed C-C in C=CN(C)CC 80.2, C-Cl in FCCl 84.9; ΔH 165.4 - 165.1 = 0.3 kcal/mol

C=CN(C)CN + Cl → C=CN(C)C(N)Cl + [H][H]; broken C-H in C=CN(C)CN 92.3, Cl-H in Cl 103.0; formed C-Cl in C=CN(C)C(N)Cl 81.4, H-H in [H][H] 104.1; ΔH 195.3 - 185.5 = 9.8 kcal/mol